# Computed vibrations (gas phase, harmonic)

## Cc1ncnnc1O[C@H]1CCC[C@H](Cl)C1, C10H14ClN3O

Harmonic vibrations (cm^-1): 40, 46, 57, 122, 138, 151, 162, 231, 241, 279, 299, 316, 357, 416, 436, 453, 478, 513, 559, 599, 631, 668, 758, 786, 792, 837, 871, 879, 910, 912, 927, 951, 988, 1002, 1019, 1058, 1060, 1072, 1089, 1116, 1141, 1173, 1218, 1227, 1254, 1262, 1280, 1286, 1300, 1339, 1362, 1366, 1382, 1389, 1395, 1402, 1411, 1418, 1461, 1478, 1480, 1483, 1489, 1495, 1507, 1590, 1608, 3035, 3038, 3042, 3049, 3053, 3090, 3093, 3100, 3104, 3108, 3114, 3116, 3164, 3215
Zero-point energy: 626.4 kJ/mol
Entropy at 298.15 K (vibrations below 60 cm^-1 counted as 60): 488.9 J/(mol K)
Rotational constants (GHz): 1.188, 0.276, 0.252

## Cc1ncnnc1OCc1nncc(/C(Br)=N/OC(F)(F)F)n1, C10H7BrF3N7O2

Harmonic vibrations (cm^-1): 10, 21, 27, 35, 40, 59, 63, 97, 124, 128, 138, 157, 177, 220, 225, 265, 272, 290, 320, 361, 409, 421, 441, 448, 466, 494, 539, 554, 581, 598, 609, 617, 626, 638, 679, 698, 738, 760, 785, 797, 842, 910, 930, 942, 952, 1000, 1020, 1027, 1036, 1060, 1067, 1079, 1095, 1104, 1171, 1233, 1244, 1255, 1263, 1276, 1304, 1313, 1331, 1347, 1404, 1412, 1429, 1441, 1461, 1477, 1483, 1488, 1575, 1582, 1600, 1608, 1643, 3049, 3088, 3116, 3148, 3164, 3215, 3226
Zero-point energy: 498.5 kJ/mol
Entropy at 298.15 K (vibrations below 60 cm^-1 counted as 60): 629.6 J/(mol K)
Rotational constants (GHz): 0.368, 0.135, 0.111

## Cc1ncnnc1OCc1nncc(/C(Br)=N\OC(F)(F)F)n1, C10H7BrF3N7O2

Harmonic vibrations (cm^-1): 12, 20, 26, 35, 40, 66, 70, 90, 120, 132, 136, 167, 194, 218, 227, 255, 269, 282, 318, 321, 404, 420, 442, 446, 459, 479, 537, 551, 564, 599, 612, 620, 625, 652, 678, 694, 735, 765, 786, 800, 865, 910, 923, 938, 953, 1000, 1002, 1028, 1035, 1040, 1061, 1071, 1087, 1100, 1168, 1233, 1252, 1254, 1264, 1276, 1302, 1304, 1309, 1338, 1404, 1413, 1429, 1442, 1461, 1478, 1483, 1489, 1565, 1583, 1600, 1607, 1654, 3050, 3086, 3117, 3143, 3165, 3213, 3234
Zero-point energy: 497.6 kJ/mol
Entropy at 298.15 K (vibrations below 60 cm^-1 counted as 60): 629.3 J/(mol K)
Rotational constants (GHz): 0.379, 0.133, 0.113

## Cc1ncnnc1S(=O)(=O)c1ccncc1OCCC=O, C12H12N4O4S

Harmonic vibrations (cm^-1): 36, 45, 56, 65, 76, 95, 106, 116, 131, 147, 163, 187, 197, 217, 251, 271, 301, 307, 324, 345, 389, 410, 435, 464, 502, 525, 546, 568, 580, 586, 625, 639, 707, 728, 758, 772, 783, 846, 852, 892, 906, 923, 973, 974, 988, 998, 1044, 1065, 1066, 1077, 1102, 1103, 1142, 1149, 1187, 1198, 1215, 1235, 1258, 1266, 1284, 1293, 1331, 1334, 1356, 1377, 1413, 1420, 1432, 1440, 1448, 1458, 1473, 1488, 1513, 1527, 1570, 1578, 1612, 1624, 1786, 2922, 3024, 3050, 3055, 3083, 3128, 3132, 3167, 3192, 3196, 3212, 3220
Zero-point energy: 634.3 kJ/mol
Entropy at 298.15 K (vibrations below 60 cm^-1 counted as 60): 597.4 J/(mol K)
Rotational constants (GHz): 0.420, 0.292, 0.218